Vibrations, computed (isolated molecules, harmonic)

CCC[Si@@](CC)(COC(F)(F)F)Oc1ncc([P@](C)CS)n1C#N, C13H21F3N3O2PSSi:

Harmonic vibrations (cm^-1): 12, 16, 26, 31, 39, 42, 47, 54, 62, 90, 92, 112, 117, 125, 128, 139, 142, 150, 163, 178, 182, 190, 194, 222, 242, 254, 267, 278, 296, 310, 311, 358, 379, 396, 427, 436, 447, 484, 490, 573, 581, 607, 626, 630, 639, 657, 661, 674, 701, 707, 715, 724, 748, 766, 767, 783, 807, 821, 864, 872, 877, 898, 900, 914, 955, 979, 987, 1023, 1034, 1043, 1052, 1079, 1090, 1152, 1155, 1163, 1208, 1222, 1224, 1233, 1258, 1269, 1272, 1284, 1300, 1316, 1319, 1329, 1336, 1358, 1377, 1413, 1420, 1424, 1450, 1452, 1453, 1471, 1478, 1481, 1507, 1509, 1515, 1516, 1520, 1554, 1624, 2304, 2690, 3024, 3026, 3029, 3036, 3038, 3041, 3055, 3059, 3068, 3070, 3078, 3097, 3111, 3113, 3114, 3123, 3125, 3128, 3136, 3263
Zero-point energy: 9.235 eV
Entropy at 298.15 K (vibrations below 60 cm^-1 counted as 60): 785.7 J/(mol K)
Rotational constants (GHz): 0.407, 0.087, 0.084

CCCc1c(C)ccc(B(O)O)c1[C@@](C)(O)C(N)=O, C13H20BNO4:

Harmonic vibrations (cm^-1): 31, 38, 64, 85, 90, 113, 141, 144, 170, 182, 204, 211, 220, 232, 259, 261, 268, 276, 311, 319, 348, 357, 371, 385, 409, 413, 466, 510, 524, 527, 560, 593, 606, 617, 656, 665, 699, 707, 740, 768, 798, 804, 840, 853, 869, 889, 918, 937, 967, 980, 1025, 1042, 1055, 1062, 1088, 1102, 1112, 1119, 1131, 1155, 1161, 1184, 1222, 1241, 1260, 1283, 1295, 1308, 1316, 1328, 1382, 1386, 1401, 1412, 1414, 1419, 1433, 1440, 1490, 1492, 1497, 1505, 1505, 1506, 1512, 1521, 1530, 1599, 1607, 1635, 1739, 3030, 3039, 3043, 3047, 3060, 3091, 3106, 3111, 3115, 3123, 3132, 3136, 3170, 3180, 3190, 3572, 3601, 3743, 3828, 3848
Zero-point energy: 8.894 eV
Entropy at 298.15 K (vibrations below 60 cm^-1 counted as 60): 596.7 J/(mol K)
Rotational constants (GHz): 0.499, 0.331, 0.233

CCCc1cccc([C@@H](C)c2ccccc2C)c1C, C19H24:

Harmonic vibrations (cm^-1): 33, 42, 50, 66, 89, 106, 136, 162, 171, 182, 198, 222, 237, 245, 265, 293, 301, 313, 376, 385, 413, 417, 456, 467, 499, 516, 538, 562, 582, 595, 632, 703, 737, 741, 757, 772, 788, 813, 816, 838, 866, 884, 901, 906, 924, 963, 986, 997, 999, 1007, 1039, 1052, 1056, 1061, 1066, 1072, 1079, 1107, 1119, 1135, 1141, 1176, 1190, 1198, 1209, 1239, 1247, 1270, 1290, 1292, 1296, 1317, 1319, 1349, 1365, 1377, 1378, 1406, 1412, 1418, 1419, 1477, 1480, 1490, 1495, 1497, 1498, 1501, 1505, 1507, 1509, 1513, 1514, 1521, 1529, 1625, 1633, 1643, 1652, 3028, 3032, 3033, 3034, 3036, 3038, 3056, 3073, 3082, 3093, 3094, 3108, 3115, 3118, 3118, 3124, 3150, 3169, 3169, 3175, 3189, 3189, 3204, 3206
Zero-point energy: 10.307 eV
Entropy at 298.15 K (vibrations below 60 cm^-1 counted as 60): 578.7 J/(mol K)
Rotational constants (GHz): 0.678, 0.221, 0.209

CCCc1cccc2cc(N[C@@H](F)S)cc(C)c12, C15H18FNS:

Harmonic vibrations (cm^-1): 25, 43, 54, 64, 86, 114, 144, 167, 205, 211, 231, 246, 275, 282, 291, 308, 333, 343, 367, 412, 467, 474, 486, 498, 544, 568, 576, 595, 616, 651, 663, 724, 757, 773, 808, 828, 861, 868, 870, 881, 886, 904, 920, 978, 986, 997, 1018, 1053, 1058, 1060, 1069, 1106, 1120, 1140, 1183, 1199, 1226, 1252, 1259, 1266, 1281, 1303, 1315, 1327, 1371, 1383, 1386, 1401, 1411, 1416, 1423, 1440, 1492, 1496, 1504, 1505, 1508, 1518, 1528, 1536, 1563, 1634, 1649, 1675, 2718, 3030, 3038, 3049, 3052, 3073, 3103, 3115, 3117, 3120, 3136, 3141, 3161, 3170, 3178, 3194, 3202, 3594
Zero-point energy: 8.099 eV
Entropy at 298.15 K (vibrations below 60 cm^-1 counted as 60): 561.8 J/(mol K)
Rotational constants (GHz): 0.776, 0.173, 0.149

CCCc1ccccn1, C8H11N:

Harmonic vibrations (cm^-1): 39, 82, 141, 235, 260, 371, 389, 411, 509, 588, 633, 757, 762, 779, 845, 886, 903, 906, 981, 1009, 1010, 1057, 1072, 1076, 1107, 1134, 1165, 1233, 1252, 1280, 1296, 1334, 1376, 1379, 1419, 1469, 1487, 1497, 1508, 1511, 1514, 1619, 1640, 3032, 3042, 3045, 3084, 3098, 3109, 3115, 3170, 3184, 3198, 3212
Zero-point energy: 4.724 eV
Entropy at 298.15 K (vibrations below 60 cm^-1 counted as 60): 378.8 J/(mol K)
Rotational constants (GHz): 3.334, 1.107, 1.001